# Computed isomers (isolated molecules, 298.15 K)

## C11H15FN4O (±0.03 eV)

{"isomer": "CC(=O)[C@]1(F)CC[C@H](C/C=C/n2cnnn2)C1", "relative_enthalpy_ev": 0.293}
{"isomer": "F[C@H]1C[C@H](Oc2cccnn2)C[C@H]2NCN[C@@H]12", "relative_enthalpy_ev": 0.000}

## C8H18N2O (±0.009 eV)

{"isomer": "CO/C(CCN)=N\\CC(C)C", "relative_enthalpy_ev": 0.107}
{"isomer": "CO/C(CCN)=N/CC(C)C", "relative_enthalpy_ev": 0.000}